Acidities (computed, gas phase, 298.15 K, machine-learned potential, ±0.02 eV)

Nc1c[nH]c(=O)nc1N:

ion formed	atom	deprotonation enthalpy (eV)
[NH-]c1nc(=O)[nH]cc1N	N	14.935
Nc1c[n-]c(=O)nc1N	N	15.033
[NH-]c1c[nH]c(=O)nc1N	N	15.368

CC(=O)CC(Br)CCCl:

ion formed	atom	deprotonation enthalpy (eV)
[CH2-]C(=O)CC(Br)CCCl	C	15.365

O=C1NC(=O)C(c2ccncc2)C1S:

ion formed	atom	deprotonation enthalpy (eV)
O=C1NC(=O)C(S)[C-]1c1ccncc1	C	14.159
O=C1[N-]C(=O)C(c2ccncc2)C1S	N	14.240
O=C1NC(=O)C(c2ccncc2)C1[S-]	S	14.357
O=C1NC(=O)C(c2ccncc2)[C-]1S	C	14.684